Conformers of CC(C)OC(=O)CBr, calculated (gas phase, atoms numbered as in the SMILES, hydrogens last, machine-learned potential, ±0.4 kJ/mol)

conformer: shape | energy above the lowest (kJ/mol)
1: C1-C2-O4-C5 -158°; C2-O4-C5-O6 5°; O4-C5-C7-Br8 83° | 0.00
2: C1-C2-O4-C5 81°; C2-O4-C5-O6 1°; O4-C5-C7-Br8 -180° | 3.39
3: C1-C2-O4-C5 -65°; C2-O4-C5-O6 5°; O4-C5-C7-Br8 82° | 10.23
4: C1-C2-O4-C5 65°; C2-O4-C5-O6 0°; O4-C5-C7-Br8 180° | 13.23
5: C1-C2-O4-C5 -153°; C2-O4-C5-O6 -170°; O4-C5-C7-Br8 75° | 30.50